Enthalpies of homolysis, computed (gas phase, 298.15 K, machine-learned potential, ±0.02 eV)

**COP(=O)(O)O (methyl phosphate)**

bond: radicals formed | enthalpy of homolysis (eV)
- O-P: CO[P](=O)O + [OH] (hydroxyl radical) | 5.357
- O-H: COP([O])(=O)O + [H] (hydrogen atom) | 4.955
- O-P: C[O] (methoxy radical) + O=[P](O)O | 4.888
- C-H: [CH2]OP(=O)(O)O + [H] (hydrogen atom) | 4.342
- C-O: [CH3] (methyl radical) + [O]P(=O)(O)O | 3.953

**COc1ccc(COP(=O)(O)O)cc1**

- O-P: COc1ccc(CO[P](=O)O)cc1 + [OH] (hydroxyl radical) | 5.354
- O-H: COc1ccc(COP([O])(=O)O)cc1 + [H] (hydrogen atom) | 4.985
- O-P: COc1ccc(C[O])cc1 + O=[P](O)O | 4.938
- C-H: COc1c[c]c(COP(=O)(O)O)cc1 + [H] (hydrogen atom) | 4.899
- C-H: COc1[c]cc(COP(=O)(O)O)cc1 + [H] (hydrogen atom) | 4.891
- C-C: COc1cc[c]cc1 + [CH2]OP(=O)(O)O | 4.547
- C-O: C[O] (methoxy radical) + O=P(O)(O)OCc1cc[c]cc1 | 4.449
- C-H: [CH2]Oc1ccc(COP(=O)(O)O)cc1 + [H] (hydrogen atom) | 4.251
- C-H: COc1ccc([CH]OP(=O)(O)O)cc1 + [H] (hydrogen atom) | 3.809
- C-O: [CH2]c1ccc(OC)cc1 + [O]P(=O)(O)O | 3.520
- C-O: [CH3] (methyl radical) + [O]c1ccc(COP(=O)(O)O)cc1 | 2.870

**CS(=O)(=O)COP(=O)(O)O**

- O-P: CS(=O)(=O)CO[P](=O)O + [OH] (hydroxyl radical) | 5.473
- O-H: CS(=O)(=O)COP([O])(=O)O + [H] (hydrogen atom) | 5.110
- O-P: CS(=O)(=O)C[O] + O=[P](O)O | 5.071
- C-H: [CH2]S(=O)(=O)COP(=O)(O)O + [H] (hydrogen atom) | 4.557
- C-H: CS(=O)(=O)[CH]OP(=O)(O)O + [H] (hydrogen atom) | 4.237
- C-O: [CH2]S(C)(=O)=O + [O]P(=O)(O)O | 4.155
- C-S: [CH3] (methyl radical) + O=[S](=O)COP(=O)(O)O | 3.196
- C-S: C[S](=O)=O + [CH2]OP(=O)(O)O | 3.140

**N#CCCOP(=O)(O)O**

- O-P: N#CCCO[P](=O)O + [OH] (hydroxyl radical) | 5.427
- C-C: [C]#N + [CH2]COP(=O)(O)O | 5.288
- O-H: N#CCCOP([O])(=O)O + [H] (hydrogen atom) | 5.090
- O-P: N#CCC[O] + O=[P](O)O | 4.945
- C-H: N#CC[CH]OP(=O)(O)O + [H] (hydrogen atom) | 4.328
- C-O: [CH2]CC#N + [O]P(=O)(O)O | 4.101
- C-H: N#C[CH]COP(=O)(O)O + [H] (hydrogen atom) | 4.080
- C-C: [CH2]C#N + [CH2]OP(=O)(O)O | 3.659